Molecules relaxed and distorted: calculated positions (Å); atoms in the order of the SMILES, hydrogens last

C=C(C)CCCl

1.23 eV higher:
15
positions
C -0.49 1.62 0.83
C 0.03 0.45 0.49
C 1.45 0.23 0.59
C -0.87 -0.54 0.14
C -0.48 -1.29 -1.26
Cl -0.42 -0.13 -2.53
H 0.22 2.58 1.18
H -1.51 1.94 0.64
H 1.61 -0.73 1.23
H 1.93 0.02 -0.36
H 2.06 1.02 1.08
H -0.86 -1.39 0.94
H -1.88 -0.20 -0.02
H -1.24 -2.02 -1.46
H 0.45 -1.70 -1.19

Relaxed:
15
positions
C -0.44 1.74 0.78
C 0.02 0.52 0.50
C 1.48 0.18 0.62
C -0.90 -0.58 0.07
C -0.49 -1.26 -1.23
Cl -0.45 -0.10 -2.59
H 0.22 2.53 1.11
H -1.49 1.98 0.67
H 1.63 -0.71 1.23
H 1.91 -0.02 -0.36
H 2.04 1.00 1.07
H -0.91 -1.36 0.83
H -1.91 -0.20 -0.03
H -1.20 -2.03 -1.50
H 0.50 -1.69 -1.17

C=CCCC(=O)/N=C\[S@@](C)=O

Relaxed:
22
positions
C 0.91 2.26 -0.19
C 0.08 1.89 -1.17
C 0.41 0.87 -2.21
C -0.60 -0.29 -2.21
C -0.67 -1.02 -0.90
O -1.70 -1.37 -0.37
N 0.60 -1.36 -0.36
C 0.83 -1.07 0.84
S -0.21 -0.10 1.99
C -0.84 -1.56 2.82
O 0.78 0.53 2.90
H 1.90 1.83 -0.10
H 0.62 2.99 0.55
H -0.91 2.33 -1.22
H 1.42 0.48 -2.04
H 0.40 1.32 -3.20
H -1.60 0.06 -2.45
H -0.31 -1.02 -2.97
H 1.79 -1.31 1.31
H -1.41 -1.19 3.67
H -0.01 -2.17 3.17
H -1.48 -2.10 2.13

0.61 eV higher:
22
positions
C 0.92 2.28 -0.18
C 0.09 1.90 -1.17
C 0.40 0.89 -2.25
C -0.62 -0.28 -2.20
C -0.68 -0.97 -0.92
O -1.71 -1.37 -0.36
N 0.57 -1.36 -0.42
C 0.82 -1.08 0.85
S -0.19 -0.08 2.00
C -0.83 -1.54 2.82
O 0.77 0.53 2.91
H 1.91 1.79 -0.09
H 0.60 2.97 0.55
H -0.92 2.34 -1.24
H 1.43 0.48 -2.05
H 0.40 1.29 -3.16
H -1.58 0.07 -2.42
H -0.29 -1.05 -3.00
H 1.76 -1.32 1.33
H -1.40 -1.21 3.68
H -0.04 -2.17 3.19
H -1.53 -2.12 2.15